## Tautomeric equilibria (calculated, gas phase, 298.15 K, from a machine-learned potential, ±0.03 eV)

tautomer A: tautomer B, ΔH (A to B) (eV), ΔG (A to B) (eV), B at equilibrium (%)
C=C(O)OC(CS(C)(=O)=O)OC(=C)O: CC(=O)OC(CS(C)(=O)=O)OC(C)=O, -2.131, -2.239, >99
C=C(O)OC(CS(C)(=O)=O)OC(C)=O: CC(=O)OC(CS(C)(=O)=O)OC(C)=O, -1.039, -1.088, >99